Reaction thermochemistry (calculated, isolated molecules, 298.15 K, machine-learned potential, ±0.6 kcal/mol):

{"reaction": "CCOc1nnsc1S + chlorine (ClCl) ⇌ Sc1snnc1OCCCl + hydrogen chloride (Cl)", "type": "chlorination of a saturated carbon", "delta_h_kcal_per_mol": -26.8}
{"reaction": "CCOc1nnsc1S + methane (C) ⇌ ethane (CC) + COc1nnsc1S", "type": "exchange of groups with methane", "delta_h_kcal_per_mol": 6.1}
{"reaction": "CCOc1nnsc1S + chlorine (ClCl) ⇌ CC(Cl)Oc1nnsc1S + hydrogen chloride (Cl)", "type": "chlorination of a saturated carbon", "delta_h_kcal_per_mol": -31.6}
{"reaction": "C#Cc1ccncc1N + nitric acid (O[N+](=O)[O-]) ⇌ C#Cc1cc([N+](=O)[O-])ncc1N + water (O)", "type": "nitration of the aromatic ring with nitric acid", "delta_h_kcal_per_mol": -29.7}
{"reaction": "C#Cc1ccncc1N + hydrogen ([H][H]) ⇌ C=Cc1ccncc1N", "type": "hydrogenation of the C#C bond to C=C", "delta_h_kcal_per_mol": -39.3}
{"reaction": "C#Cc1ccncc1N + nitric acid (O[N+](=O)[O-]) ⇌ C#Cc1c(N)cncc1[N+](=O)[O-] + water (O)", "type": "nitration of the aromatic ring with nitric acid", "delta_h_kcal_per_mol": -24.6}
{"reaction": "C#Cc1ccncc1N + chlorine (ClCl) ⇌ C#Cc1cc(Cl)ncc1N + hydrogen chloride (Cl)", "type": "chlorination of the aromatic ring", "delta_h_kcal_per_mol": -29.9}
{"reaction": "CSC1CCN(F)CC1 + chlorine (ClCl) ⇌ FN1CCC(SCCl)CC1 + hydrogen chloride (Cl)", "type": "chlorination of a saturated carbon", "delta_h_kcal_per_mol": -27.6}
{"reaction": "CSC1CCN(F)CC1 + chlorine (ClCl) ⇌ CSC1(Cl)CCN(F)CC1 + hydrogen chloride (Cl)", "type": "chlorination of a saturated carbon", "delta_h_kcal_per_mol": -31.3}
{"reaction": "CSC1CCN(F)CC1 + hydrogen peroxide (OO) ⇌ CS(=O)C1CCN(F)CC1 + water (O)", "type": "oxidation of the sulfur atom with hydrogen peroxide", "delta_h_kcal_per_mol": -51.9}